**Electron affinities of radicals, computed (isolated molecules, 298.15 K, ±3 kJ/mol)**

radical: anion, electron affinity (kJ/mol)
COc1cccc(S(=O)(=O)C2=N[N]N=N2)c1: COc1cccc(S(=O)(=O)c2nn[n-]n2)c1, 479.2